Reaction enthalpies from bond strengths (computed, gas phase, 298.15 K, bond dissociation enthalpies in kJ/mol, ±2 kJ/mol)

COCC(Cl)CN + hydrogen peroxide, OO -> NCC(Cl)CO + methyl hydroperoxide, COO
Broken: C-O in COCC(Cl)CN 355.8, O-O in hydrogen peroxide, OO 209.5
Formed: C-O in NCC(Cl)CO 397.7, O-O in methyl hydroperoxide, COO 184.3
ΔH = 565.3 - 582.0 = -16.7 kJ/mol